## Computed conformers (gas phase, atoms numbered as in the SMILES, hydrogens last, ±0.004 eV)

### O=C(Nc1ccccc1)[C@@H]1C[C@H]2CCN[C@H]2C1

conformer: shape | energy above the lowest (eV)
1: O1-C2-N3-C4 1°; C2-N3-C4-C5 -2°; O1-C2-C10-C11 54° | 0.000
2: O1-C2-N3-C4 0°; C2-N3-C4-C5 -178°; O1-C2-C10-C11 57° | 0.073
3: O1-C2-N3-C4 0°; C2-N3-C4-C5 -2°; O1-C2-C10-C11 56° | 0.091
4: O1-C2-N3-C4 -4°; C2-N3-C4-C5 8°; O1-C2-C10-C11 96° | 0.101

### O=C(Nc1ccccc1)[C@@H]1C[C@H]2CCNCC[C@@H]2S1

1: O1-C2-N3-C4 1°; C2-N3-C4-C5 -3°; O1-C2-C10-C11 -65° | 0.000
2: O1-C2-N3-C4 1°; C2-N3-C4-C5 -2°; O1-C2-C10-C11 -62° | 0.024
3: O1-C2-N3-C4 2°; C2-N3-C4-C5 -179°; O1-C2-C10-C11 -62° | 0.025
4: O1-C2-N3-C4 1°; C2-N3-C4-C5 -7°; O1-C2-C10-C11 -65° | 0.030
5: O1-C2-N3-C4 2°; C2-N3-C4-C5 -5°; O1-C2-C10-C11 -57° | 0.042

### O=C(Nc1ccccc1)[C@@H]1CC[C@H]2CCC[C@H]2C1

1: O1-C2-N3-C4 1°; C2-N3-C4-C5 1°; O1-C2-C10-C11 53°; C2 on C10 equatorial; C14 on C13 equatorial; C16 on C17 axial | 0.000
2: O1-C2-N3-C4 -2°; C2-N3-C4-C5 -178°; O1-C2-C10-C11 75°; C2 on C10 equatorial; C14 on C13 equatorial; C16 on C17 axial | 0.003
3: O1-C2-N3-C4 0°; C2-N3-C4-C5 -179°; O1-C2-C10-C11 -165°; C2 on C10 equatorial; C14 on C13 equatorial; C16 on C17 axial | 0.035
4: O1-C2-N3-C4 3°; C2-N3-C4-C5 -9°; O1-C2-C10-C11 36° | 0.114
5: O1-C2-N3-C4 5°; C2-N3-C4-C5 -5°; O1-C2-C10-C11 24° | 0.116

### O=C(Nc1ccccc1)[C@@H]1CC[C@@H]2Oc3cnncc3[C@@H]2C1

1: O1-C2-N3-C4 1°; C2-N3-C4-C5 -178°; O1-C2-C10-C11 59°; C2 on C10 equatorial; O14 on C13 axial; C20 on C21 equatorial | 0.000
2: O1-C2-N3-C4 -2°; C2-N3-C4-C5 179°; O1-C2-C10-C11 68°; C2 on C10 equatorial; O14 on C13 axial; C20 on C21 equatorial | 0.001
3: O1-C2-N3-C4 -1°; C2-N3-C4-C5 179°; O1-C2-C10-C11 -166°; C2 on C10 equatorial; O14 on C13 axial; C20 on C21 equatorial | 0.021
4: O1-C2-N3-C4 -1°; C2-N3-C4-C5 -176°; O1-C2-C10-C11 -126°; C2 on C10 equatorial; O14 on C13 axial; C20 on C21 equatorial | 0.037